Isomers of C5H7NO6S (computed, isolated molecules, 298.15 K, machine-learned potential, ±0.01 eV):

| isomer | relative enthalpy (eV) |
| --- | --- |
| CS(=O)(=O)COC(=O)/C=C/[N+](=O)[O-] | 0.000 |
| CS(=O)(=O)COC(=O)/C=C\[N+](=O)[O-] | 0.148 |